# Computed reaction thermochemistry (gas phase, 298.15 K, ±0.03 eV)

reaction: type | ΔH (eV)
- CCCCCOOC + [H][H] = CCCCCO + CO: reduction of the peroxide with hydrogen | -2.900
- CCCCCOOC + ClCl = CCCC(Cl)COOC + Cl: chlorination of a saturated carbon | -1.372
- CCCCCOOC + ClCl = COOCCCCCCl + Cl: chlorination of a saturated carbon | -1.258
- CCCCCOOC + C = CCCCC + COOC: exchange of groups with methane | 0.245
- COC(=O)N(N)C1(C(OC)c2nnn[nH]2)CCC1 + C = COC(=O)N(N)C1(C)CCC1 + COCc1nnn[nH]1: exchange of groups with methane | 0.290
- COC(=O)N(N)C1(C(OC)c2nnn[nH]2)CCC1 + [H][H] = CCCC(C(OC)c1nnn[nH]1)N(N)C(=O)OC: opening of the four-membered ring with hydrogen | -1.351
- COC(=O)N(N)C1(C(OC)c2nnn[nH]2)CCC1 + ClCl = COC(c1nnn[nH]1)C1(N(N)C(=O)OCCl)CCC1 + Cl: chlorination of a saturated carbon | -1.188
- COC(=O)N(N)C1(C(OC)c2nnn[nH]2)CCC1 + O = CO + COC(c1nnn[nH]1)C1(N(N)C(=O)O)CCC1: hydrolysis of the C(=O)-O bond | 0.204
- COC(=O)N(N)C1(C(OC)c2nnn[nH]2)CCC1 + C = COCC1(N(N)C(=O)OC)CCC1 + Cc1nnn[nH]1: exchange of groups with methane | 0.232
- COC(=O)N(N)C1(C(OC)c2nnn[nH]2)CCC1 + [H][H] = CCC(C)(C(OC)c1nnn[nH]1)N(N)C(=O)OC: opening of the four-membered ring with hydrogen | -1.320
- COC(=O)N(N)C1(C(OC)c2nnn[nH]2)CCC1 + ClCl = COC(=O)N(N)C1(C(OC)c2nnn[nH]2)CCC1Cl + Cl: chlorination of a saturated carbon | -1.379
- COC(=O)N(N)C1(C(OC)c2nnn[nH]2)CCC1 + O = COC(=O)O + COC(c1nnn[nH]1)C1(NN)CCC1: hydrolysis of the C(=O)-N bond | 0.214
- C=CC(C=O)Cc1ccccc1 + CN = C=CC(C=NC)Cc1ccccc1 + O: imine formation with methylamine | -0.205
- C=CC(C=O)Cc1ccccc1 + O[N+](=O)[O-] = C=CC(C=O)Cc1ccccc1[N+](=O)[O-] + O: nitration of the aromatic ring with nitric acid | -1.268
- C=CC(C=O)Cc1ccccc1 + Br = O=CC(CCBr)Cc1ccccc1: addition of hydrogen bromide to the C=C bond | -0.741
- C=CC(C=O)Cc1ccccc1 + O = O=CC(CCO)Cc1ccccc1: addition of water to the C=C bond | -0.403
- C=CC(C=O)Cc1ccccc1 + ClCl = C=CC(Cl)(C=O)Cc1ccccc1 + Cl: chlorination of a saturated carbon | -1.279
- C=CC(C=O)Cc1ccccc1 + [H][H] = C=CC(CO)Cc1ccccc1: hydrogenation of the C=O bond | -0.799
- C=CC(C=O)Cc1ccccc1 + Cl = O=CC(CCCl)Cc1ccccc1: addition of hydrogen chloride to the C=C bond | -0.688
- C=CC(C=O)Cc1ccccc1 + CO = C=CC(Cc1ccccc1)C(O)OC: addition of methanol to the carbonyl group | -0.628
- CSc1ccc2ccc(F)nc2c1 + ClCl = CSc1ccc2c(Cl)cc(F)nc2c1 + Cl: chlorination of the aromatic ring | -1.245
- CSc1ccc2ccc(F)nc2c1 + O[N+](=O)[O-] = CSc1cc2nc(F)ccc2cc1[N+](=O)[O-] + O: nitration of the aromatic ring with nitric acid | -0.980
- CSc1ccc2ccc(F)nc2c1 + OO = CS(=O)c1ccc2ccc(F)nc2c1 + O: oxidation of the sulfur atom with hydrogen peroxide | -2.125
- CSc1ccc2ccc(F)nc2c1 + O[N+](=O)[O-] = CSc1ccc2ccc(F)nc2c1[N+](=O)[O-] + O: nitration of the aromatic ring with nitric acid | -0.900
- CSc1ccc2ccc(F)nc2c1 + ClCl = CSc1ccc2cc(Cl)c(F)nc2c1 + Cl: chlorination of the aromatic ring | -1.124
- CSc1ccc2ccc(F)nc2c1 + ClCl = Fc1ccc2ccc(SCCl)cc2n1 + Cl: chlorination of a saturated carbon | -1.075